Interaction energies (computed, isolated molecules, molecules kept rigid in the shapes that they have in contact, zero with the same shapes far apart, machine-learned potential, ±0.4 kJ/mol)

**C=C([SiH3])/C=C/Cl and C1CCOC1 (tetrahydrofuran), Cl···C**

distance (Å)  energy (kJ/mol)
3.54          -12.5
3.74          -20.3
3.94          -22.2
4.14          -21.2
4.34          -19.0
4.64          -15.1
4.94          -11.7
5.44          -7.5
5.94          -4.8
6.94          -2.1
7.94          -1.1
9.94          -0.4

**CSCN=C=S and O=c1cccc[nH]1 (2-pyridone), S···H**

distance (Å)  energy (kJ/mol)
2.12          -25.3
2.32          -39.0
2.52          -42.2
2.72          -40.3
2.92          -36.3
3.22          -29.5
3.52          -23.4
4.02          -15.7
4.52          -10.7
5.52          -5.0
6.52          -2.4
8.52          -0.7

**C#N (hydrogen cyanide) and O=S=O (sulfur dioxide), N···S**

distance (Å)  energy (kJ/mol)
2.64          -7.1
2.84          -12.2
3.04          -13.5
3.24          -12.8
3.44          -11.4
3.74          -8.9
4.04          -6.8
4.54          -4.5
5.04          -3.0
6.04          -1.4
7.04          -0.8
9.04          -0.4

**CSC (dimethyl sulfide) and CC (ethane), S···C**

distance (Å)  energy (kJ/mol)
3.47          -3.6
3.67          -7.0
3.87          -7.8
4.07          -7.3
4.27          -6.4
4.57          -4.8
4.87          -3.5
5.37          -2.0
5.87          -1.1
6.87          -0.4
7.87          -0.2
9.87          0.0

**C/C=C/CF and CSC (dimethyl sulfide), C···S**

distance (Å)  energy (kJ/mol)
3.43          -9.6
3.63          -15.4
3.83          -16.8
4.03          -16.0
4.23          -14.2
4.53          -11.2
4.83          -8.6
5.33          -5.3
5.83          -3.3
6.83          -1.4
7.83          -0.7
9.83          -0.2

**CS(C)(=O)=O (dimethyl sulfone) and O=C=O (carbon dioxide), O···C**

distance (Å)  energy (kJ/mol)
2.40          -6.0
2.60          -15.6
2.80          -17.8
3.00          -16.6
3.20          -14.3
3.50          -10.7
3.80          -7.6
4.30          -4.3
4.80          -2.4
5.80          -0.9
6.80          -0.5
8.80          -0.1